# Calculated isomers (isolated molecules, 298.15 K, machine-learned potential, ±1 kJ/mol)

## C10H13NO2Si

isomer: ΔH relative to the lowest isomer listed (kJ/mol)
- O=[N+]([O-])c1ccc([C@H]2CC[C@@H]2[SiH3])cc1: 0
- O=[N+]([O-])c1ccc([C@H]2CC[C@H]2[SiH3])cc1: 2

## C12H20

- C=C(C)[C@H]1CCC=C[C@@H]1C(C)C: 0
- C=C(C)[C@H]1CCC=C[C@H]1C(C)C: 10